Computed positions (Å), relaxed molecules. Atoms in no particular order

atom x y z
O1 0.928 0.667 0.559
C2 -1.268 1.146 -0.520
H3 -1.958 0.810 0.253
C4 0.536 -0.590 0.965
Cl5 -2.687 -0.310 -2.307
H6 1.446 -2.428 1.485
H7 2.561 -1.030 1.437
O8 -0.159 -0.577 -1.807
H9 -1.705 2.010 -1.015
H10 1.967 -1.727 -0.066
O11 -0.588 -0.853 1.279
C12 0.029 1.605 0.108
O13 0.328 2.757 0.181
C14 -1.136 0.031 -1.522
C15 1.707 -1.511 0.969

SMILES: CC(=O)OC(=O)CC(=O)Cl


atom x y z
C1 -1.035 -1.973 -0.181
C2 0.300 -1.276 -0.222
O3 -1.803 -0.554 -1.975
H4 2.982 1.197 -0.012
H5 -0.022 2.570 0.387
N6 2.298 0.450 -0.082
H7 1.060 -1.835 0.321
C8 1.899 3.074 1.051
C9 0.781 2.141 0.986
N10 2.810 3.784 1.089
C11 -2.050 -1.304 -1.069
H12 0.385 1.974 1.987
O13 0.113 -0.001 0.403
H14 -1.425 -2.025 0.834
C15 1.181 0.811 0.383
H16 -3.889 -1.234 -1.377
O17 -3.305 -1.673 -0.745
H18 0.643 -1.124 -1.243
H19 -0.923 -3.000 -0.534

SMILES: N#CCC(=N)OCCC(=O)O